Calculated conformers of C[C@H](c1n[nH]c(CCO)n1)c1nc(B(O)OCF)nn1C(F)(F)F (gas phase, atoms numbered as in the SMILES, hydrogens last, ±0.4 kJ/mol)

| conformer | shape | ΔE (kJ/mol) |
| --- | --- | --- |
| 1 | C1-C2-C3-N4 106°; N5-C6-C7-C8 -153°; C6-C7-C8-O9 -66°; C7-C8-O9-H34 60°; C1-C2-C11-N12 7°; hydrogen bond O9-H···N10 2.08 Å | 0.00 |
| 2 | C1-C2-C3-N4 -151°; N5-C6-C7-C8 150°; C6-C7-C8-O9 66°; C7-C8-O9-H34 -59°; C1-C2-C11-N12 -106°; hydrogen bond O9-H···N10 2.08 Å | 3.17 |
| 3 | C1-C2-C3-N4 -119°; N5-C6-C7-C8 44°; C6-C7-C8-O9 -64°; C7-C8-O9-H34 -179°; C1-C2-C11-N12 13°; hydrogen bond N5-H···O9 2.21 Å | 6.94 |
| 4 | C1-C2-C3-N4 94°; N5-C6-C7-C8 -34°; C6-C7-C8-O9 61°; C7-C8-O9-H34 75°; C1-C2-C11-N12 5°; hydrogen bond N5-H···O9 2.19 Å | 16.75 |
| 5 | C1-C2-C3-N4 24°; N5-C6-C7-C8 -131°; C6-C7-C8-O9 62°; C7-C8-O9-H34 -87°; C1-C2-C11-N12 -103° | 20.43 |